Calculated positions (bohr), relaxed molecules. Atoms in no particular order

{"atoms": ["H", "H", "H", "C", "C", "C", "O", "H", "H", "H", "C", "H", "S", "C", "O", "C", "H", "H", "H", "C", "H", "C", "H", "C", "H", "C", "H"],
 "positions": [[-2.551, 2.656, 1.449], [-4.237, 0.299, -0.206], [-2.495, -2.866, -3.468], [-0.883, 2.066, -3.263], [-3.125, -1.711, -5.031], [-2.505, 0.722, -5.169], [-1.751, -4.096, 7.307], [1.439, 3.586, -6.232], [-3.324, -1.124, 4.32], [3.661, -4.617, 8.344], [-1.96, -1.08, 2.79], [-4.27, -2.591, -6.473], [0.256, -4.762, 5.472], [1.702, 2.686, -4.398], [-0.436, 0.593, -1.087], [-2.42, 0.732, 0.688], [1.456, -2.737, 1.458], [2.851, -1.536, 7.204], [-3.147, 1.862, -6.747], [3.196, 4.33, -2.761], [2.692, 0.907, -4.72], [3.168, -3.502, 6.69], [5.447, 6.924, -0.204], [4.384, 5.714, -1.401], [4.631, -3.668, 5.255], [0.014, -2.627, 2.903], [-1.798, 3.845, -2.719]]}

Bonds of each atom but hydrogen, with their lengths:
C4: C6 2.841, C14 2.890, O15 2.665, H27 2.073
C5: H3 2.043, C6 2.515, H12 2.041
C6: C4 2.841, C5 2.515, H19 2.050
O7: S13 2.800
C11: H9 2.050, C16 2.813, C26 2.511
S13: O7 2.800, C22 3.399, C26 3.349
C14: C4 2.890, H8 2.060, C20 2.759, H21 2.061
O15: C4 2.665, C16 2.666
C16: H1 2.073, H2 2.071, C11 2.813, O15 2.666
C20: C14 2.759, C24 2.275
C22: H10 2.055, S13 3.399, H18 2.057, H25 2.056
C24: C20 2.275, H23 2.007
C26: C11 2.511, S13 3.349, H17 2.044

Double bonds: C5=C6, O7=S13, C11=C26
Triple bond: C20#C24

C4 [C@@H]: H27, C6, O15 clockwise seen from C14
C11=C26 E: C16 and S13 on opposite sides

SMILES: C#CC[C@@H](C=C)OC/C=C/[S@@](C)=O

Atoms in the order of the SMILES: C24, C20, C14, C4, C6, C5, O15, C16, C11, C26, S13, C22, O7


{"atoms": ["H", "C", "H", "H", "H", "H", "C", "C", "C", "H", "O", "C", "H", "H", "H", "C", "C", "H"],
 "positions": [[-0.114, -4.575, 2.678], [0.301, -2.909, 1.535], [2.296, -2.492, 1.883], [-1.399, -2.96, -4.862], [0.976, -5.316, -1.786], [-2.159, 3.084, 2.725], [-0.813, 1.692, 2.067], [-1.331, -0.753, 2.396], [-1.309, -2.313, -2.928], [-2.313, -0.597, -2.455], [-1.246, 4.783, -2.235], [0.0, -3.607, -1.211], [2.619, 3.876, 2.026], [-3.093, -1.245, 3.308], [2.522, 5.108, -2.496], [1.476, 2.701, 0.759], [0.863, 4.322, -1.502], [2.726, 1.197, 0.097]]}

Bonds of each atom but hydrogen, with their lengths:
C2: H1 2.063, H3 2.068, C8 2.838, C12 2.849
C7: H6 2.045, C8 2.521, C16 2.823
C8: C2 2.838, C7 2.521, H14 2.044
C9: H4 2.041, H10 2.044, C12 2.517
O11: C17 2.280
C12: C2 2.849, H5 2.050, C9 2.517
C16: C7 2.823, H13 2.072, C17 2.849, H18 2.065
C17: O11 2.280, H15 2.088, C16 2.849

Double bonds: C7=C8, C9=C12, O11=C17

C8=C7 Z: C2 and C16 on the same side

SMILES: C=CC/C=C\CC=O

Atoms in the order of the SMILES: C9, C12, C2, C8, C7, C16, C17, O11